Calculated reaction energies (gas phase, 298.15 K, from a machine-learned potential, ±3 kJ/mol)

| reaction | heat of reaction (kJ/mol) | Gibbs energy of reaction (kJ/mol) |
| --- | --- | --- |
| C=CC=CCOC(C=C)C(F)F + hydrogen ([H][H]) ⇌ C=CC=CCOC(CC)C(F)F | -130 | -93 |
| Oc1cc(Cc2ccccc2)c(Cl)o1 + chlorine (ClCl) ⇌ Oc1oc(Cl)c(Cc2ccccc2)c1Cl + hydrogen chloride (Cl) | -111 | -107 |
| CC(=O)OC(C)F + chlorine (ClCl) ⇌ CC(=O)OC(F)CCl + hydrogen chloride (Cl) | -105 | -103 |